Bonds broken and formed, calculated (gas phase, 298.15 K, bond dissociation enthalpies in kcal/mol, ±0.6 kcal/mol):

C=Cc1nsc(CC(=O)C(C)(C)C)n1 + hydrogen bromide (Br) -> bromomethane (CBr) + C=Cc1nsc(CC(=O)C(C)C)n1; broken C-C in C=Cc1nsc(CC(=O)C(C)(C)C)n1 77.2, Br-H in hydrogen bromide (Br) 87.2; formed C-Br in bromomethane (CBr) 70.2, C-H in C=Cc1nsc(CC(=O)C(C)C)n1 87.5; ΔH 164.4 - 157.7 = 6.7 kcal/mol